Bond lengths and angles, computed (isolated molecules, atoms numbered as in the SMILES, hydrogens last):

CP(C)/C=C/C=C/C=C\c1ccc(F)cc1

bond: length (Å)
C1-P2: 1.840
P2-C3: 1.840
P2-C4: 1.811
C4=C5: 1.345
C5-C6: 1.446
C6=C7: 1.349
C7-C8: 1.446
C8=C9: 1.348
C9-C10: 1.468
C10:C11: 1.399
C11:C12: 1.389
C12:C13: 1.382
C13-F14: 1.343
C13:C15: 1.383
C15:C16: 1.388
C16:C10: 1.399

angle: value (degrees)
C1-P2-C3: 98.3
C1-P2-C4: 99.0
C3-P2-C4: 99.0
P2-C4-C5: 122.4
C4-C5-C6: 124.0
C5-C6-C7: 123.4
C6-C7-C8: 122.8
C7-C8-C9: 126.9
C8-C9-C10: 127.4
C9-C10-C11: 122.6
C9-C10-C16: 119.1
C11-C10-C16: 118.2
C10-C11-C12: 121.1
C11-C12-C13: 118.6

CP(C)/C=C/C=C/C=C\c1ccc(N)cc1

bond: length (Å)
C1-P2: 1.840
P2-C3: 1.840
P2-C4: 1.809
C4=C5: 1.345
C5-C6: 1.446
C6=C7: 1.350
C7-C8: 1.446
C8=C9: 1.350
C9-C10: 1.466
C10:C11: 1.399
C11:C12: 1.387
C12:C13: 1.396
C13-N14: 1.395
C13:C15: 1.397
C15:C16: 1.385
C16:C10: 1.399

angle: value (degrees)
C1-P2-C3: 98.1
C1-P2-C4: 99.1
C3-P2-C4: 99.2
P2-C4-C5: 122.3
C4-C5-C6: 124.2
C5-C6-C7: 123.4
C6-C7-C8: 123.0
C7-C8-C9: 126.9
C8-C9-C10: 127.9
C9-C10-C11: 123.2
C9-C10-C16: 119.4
C11-C10-C16: 117.4
C10-C11-C12: 121.3
C11-C12-C13: 120.7

CP(C)/C=C/C=C\C=C/c1ccc(N)cc1

bond: length (Å)
C1-P2: 1.840
P2-C3: 1.840
P2-C4: 1.810
C4=C5: 1.346
C5-C6: 1.449
C6=C7: 1.353
C7-C8: 1.449
C8=C9: 1.350
C9-C10: 1.465
C10:C11: 1.400
C11:C12: 1.385
C12:C13: 1.397
C13-N14: 1.395
C13:C15: 1.396
C15:C16: 1.387
C16:C10: 1.399

angle: value (degrees)
C1-P2-C3: 98.3
C1-P2-C4: 99.1
C3-P2-C4: 99.1
P2-C4-C5: 122.2
C4-C5-C6: 123.5
C5-C6-C7: 125.8
C6-C7-C8: 125.6
C7-C8-C9: 125.8
C8-C9-C10: 127.8
C9-C10-C11: 119.4
C9-C10-C16: 123.1
C11-C10-C16: 117.4
C10-C11-C12: 121.6
C11-C12-C13: 120.4

CP(C)/C=C/C=C\C=C\c1ccc(N)cc1

bond: length (Å)
C1-P2: 1.840
P2-C3: 1.840
P2-C4: 1.810
C4=C5: 1.346
C5-C6: 1.448
C6=C7: 1.353
C7-C8: 1.443
C8=C9: 1.348
C9-C10: 1.458
C10:C11: 1.398
C11:C12: 1.387
C12:C13: 1.395
C13-N14: 1.394
C13:C15: 1.399
C15:C16: 1.383
C16:C10: 1.401

angle: value (degrees)
C1-P2-C3: 98.3
C1-P2-C4: 99.2
C3-P2-C4: 99.2
P2-C4-C5: 122.1
C4-C5-C6: 123.6
C5-C6-C7: 125.7
C6-C7-C8: 126.4
C7-C8-C9: 122.3
C8-C9-C10: 126.9
C9-C10-C11: 119.3
C9-C10-C16: 123.4
C11-C10-C16: 117.3
C10-C11-C12: 121.8
C11-C12-C13: 120.3

CP(C)/C=C/C=C/C=C\c1ccc([N+](=O)[O-])cc1

bond: length (Å)
C1-P2: 1.833
P2-C3: 1.839
P2-C4: 1.804
C4=C5: 1.347
C5-C6: 1.445
C6=C7: 1.350
C7-C8: 1.445
C8=C9: 1.349
C9-C10: 1.467
C10:C11: 1.401
C11:C12: 1.387
C12:C13: 1.386
C13-N14: 1.466
N14=O15: 1.223
N14-O16: 1.222
C13:C17: 1.387
C17:C18: 1.386
C18:C10: 1.401

angle: value (degrees)
C1-P2-C3: 100.0
C1-P2-C4: 101.4
C3-P2-C4: 99.1
P2-C4-C5: 126.9
C4-C5-C6: 123.5
C5-C6-C7: 123.6
C6-C7-C8: 122.6
C7-C8-C9: 127.2
C8-C9-C10: 127.1
C9-C10-C11: 122.3
C9-C10-C18: 119.2
C11-C10-C18: 118.5
C10-C11-C12: 121.0
C11-C12-C13: 118.6

CP(C)/C=C/C=C\C=C\c1ccc([N+](=O)[O-])cc1

bond: length (Å)
C1-P2: 1.839
P2-C3: 1.840
P2-C4: 1.812
C4=C5: 1.345
C5-C6: 1.448
C6=C7: 1.352
C7-C8: 1.444
C8=C9: 1.348
C9-C10: 1.460
C10:C11: 1.400
C11:C12: 1.387
C12:C13: 1.385
C13-N14: 1.465
N14=O15: 1.223
N14-O16: 1.223
C13:C17: 1.389
C17:C18: 1.384
C18:C10: 1.403

angle: value (degrees)
C1-P2-C3: 98.4
C1-P2-C4: 98.9
C3-P2-C4: 98.9
P2-C4-C5: 122.2
C4-C5-C6: 123.2
C5-C6-C7: 126.1
C6-C7-C8: 126.1
C7-C8-C9: 122.1
C8-C9-C10: 126.5
C9-C10-C11: 118.6
C9-C10-C18: 123.1
C11-C10-C18: 118.4
C10-C11-C12: 121.4
C11-C12-C13: 118.4